Calculated geometry of C=C(C)/C=C\c1cccc(C(C)(C)C)c1, C15H20 (gas phase, Å, at the energy minimum)

35
C=C(C)/C=C\c1cccc(C(C)(C)C)c1 C15H20
C -2.7455 1.7937 -0.7543
H -1.9277 -1.1825 -2.9652
C -1.6812 2.8020 -0.6972
C 0.7802 -2.0359 -1.1020
H -3.7438 2.2070 -0.6586
H 0.2497 3.4356 -1.3461
H 2.5661 0.5184 0.6452
H 0.3251 -2.7671 2.3030
H 1.1936 0.8427 1.7073
H 2.6703 0.1463 2.3712
H 2.3788 -3.2238 0.8774
C -2.0029 4.0353 -0.2736
H 3.3195 -2.1624 1.9226
H 3.2915 -1.8758 0.1832
C -2.6719 0.4667 -0.9573
H -3.0066 4.2712 0.0528
H -3.6145 -0.0605 -1.0620
C 2.6873 -2.1901 1.0348
C -0.2883 2.5045 -1.1789
H 0.2739 1.9083 -0.4624
H -0.7909 0.1721 0.9153
C -1.4676 -0.3850 -1.0220
H -0.3105 1.9388 -2.1100
H -0.1353 -1.1094 2.6913
H 1.6449 -2.6794 -1.1615
C -0.5780 -0.4401 0.0480
C 0.5577 -1.2566 0.0317
C 2.0072 0.1468 1.5048
C 1.4866 -1.2705 1.2417
C -0.1117 -2.0092 -2.1733
C 0.7092 -1.7604 2.4684
H 0.0764 -2.6286 -3.0394
C -1.2355 -1.1998 -2.1340
H 1.3619 -1.7797 3.3427
H -1.2681 4.8274 -0.2436

Rotational constants (GHz): 0.903, 0.394, 0.323